## Conformers of CCC[C@@H](C)c1[nH]ncc1/C=N\c1nnno1 (computed, isolated molecules, atoms numbered as in the SMILES, hydrogens last, ±0.4 kJ/mol)

conformer: shape, ΔE (kJ/mol)
- 1: C1-C2-C3-C4 -62°; C2-C3-C4-C5 180°; C3-C4-C6-N7 -60°; C9-C10-C11-N12 2°; C11-N12-C13-N14 88°, 0.0
- 2: C1-C2-C3-C4 -63°; C2-C3-C4-C5 -179°; C3-C4-C6-N7 -64°; C9-C10-C11-N12 13°; C11-N12-C13-N14 79°, 0.0
- 3: C1-C2-C3-C4 -178°; C2-C3-C4-C5 176°; C3-C4-C6-N7 118°; C9-C10-C11-N12 -10°; C11-N12-C13-N14 -83°, 1.2
- 4: C1-C2-C3-C4 -178°; C2-C3-C4-C5 175°; C3-C4-C6-N7 114°; C9-C10-C11-N12 0°; C11-N12-C13-N14 90°, 1.5